# Geometry (computed, gas phase, Å, at the energy minimum)

## N#C[C@H](Cc1ccncc1)[C@@H]1CO1, C10H10N2O

Rotational constants (GHz): 1.273, 0.595, 0.467

23
N#C[C@H](Cc1ccncc1)[C@@H]1CO1 C10H10N2O
C 0.270 0.364 1.109
H 1.967 -0.866 1.619
C 0.897 0.319 -1.356
C 0.261 -1.284 2.850
H -1.623 1.377 0.920
C 0.938 -0.617 1.836
H 0.428 2.044 -0.199
C 1.697 -0.908 -1.285
C -1.055 0.624 1.450
H -1.051 -0.695 -1.124
C 0.935 1.096 -0.023
N -1.009 -1.041 3.183
C -0.945 0.130 -3.159
H -0.226 0.444 -3.904
H -1.786 -0.448 -3.516
C -0.519 -0.007 -1.771
H 1.336 0.954 -2.129
O -1.273 1.129 -2.181
H -2.669 0.096 2.765
N 2.329 -1.873 -1.217
H 1.974 1.309 0.225
C -1.641 -0.096 2.484
H 0.765 -2.050 3.425

## N#C[C@H](Cc1ccncc1)c1ccccc1, C14H12N2

Rotational constants (GHz): 0.781, 0.460, 0.363

28
N#C[C@H](Cc1ccncc1)c1ccccc1 C14H12N2
H 0.493 0.779 -3.335
C 1.267 -1.252 0.622
H -0.797 0.127 2.879
H -2.495 0.749 1.231
C -1.361 0.357 -0.531
N 3.511 -0.411 0.802
H -2.818 -1.850 -2.656
H 3.778 1.201 2.049
C -0.669 -0.200 1.847
N -0.587 3.218 1.321
H 3.006 -2.014 -0.381
C -0.274 0.385 -2.683
C -1.448 0.773 0.922
H -1.135 -1.180 1.743
H 0.302 1.622 -1.026
C -0.979 2.147 1.131
H -1.059 -0.964 -4.157
C -2.131 -1.095 -2.301
C 3.047 0.509 1.651
C -2.238 -0.619 -1.000
H 1.406 1.385 2.721
C 1.714 0.610 2.032
C 2.619 -1.272 0.306
C 0.790 -0.289 1.508
C -1.145 -0.596 -3.145
H 0.595 -1.973 0.176
C -0.381 0.861 -1.381
H -3.008 -1.008 -0.345